**Reaction thermochemistry (calculated, isolated molecules, 298.15 K, from a machine-learned potential, ±0.03 eV)**

reaction                                                                                         type                                                   reaction enthalpy (eV)
C=CCC1COC(=O)C1 + methane, C → propene, C=CC + CC1COC(=O)C1                                      exchange of groups with methane                        0.111
C=CCC1COC(=O)C1 + methane, C → ethylene, C=C + CCC1COC(=O)C1                                     exchange of groups with methane                        0.224
C=CCC1COC(=O)C1 + chlorine, ClCl → C=CCC1COC(=O)C1Cl + hydrogen chloride, Cl                     chlorination of a saturated carbon                     -1.124
C=CCC1COC(=O)C1 + water, O → CC(O)CC1COC(=O)C1                                                   addition of water to the C=C bond                      -0.554
C=CCC1COC(=O)C1 + hydrogen chloride, Cl → O=C1CC(CCCCl)CO1                                       addition of hydrogen chloride to the C=C bond          -0.624
C=CCC1COC(=O)C1 + hydrogen chloride, Cl → CC(Cl)CC1COC(=O)C1                                     addition of hydrogen chloride to the C=C bond          -0.758
C=CCC1COC(=O)C1 + water, O → O=C1CC(CCCO)CO1                                                     addition of water to the C=C bond                      -0.360
C=CCC1COC(=O)C1 + 1,3-butadiene, C=CC=C → O=C1CC(CC2CC=CCC2)CO1                                  Diels-Alder reaction with 1,3-butadiene                -1.710
Nc1ccc2ccccc2n1 + nitric acid, O[N+](=O)[O-] → Nc1ccc2cc([N+](=O)[O-])ccc2n1 + water, O          nitration of the aromatic ring with nitric acid        -1.365
Nc1ccc2ccccc2n1 + chlorine, ClCl → Nc1nc2ccccc2cc1Cl + hydrogen chloride, Cl                     chlorination of the aromatic ring                      -1.281
Nc1ccc2ccccc2n1 + chlorine, ClCl → Nc1ccc2c(Cl)cccc2n1 + hydrogen chloride, Cl                   chlorination of the aromatic ring                      -1.285
Nc1ccc2ccccc2n1 + nitric acid, O[N+](=O)[O-] → Nc1ccc2ccc([N+](=O)[O-])cc2n1 + water, O          nitration of the aromatic ring with nitric acid        -1.326
O=C(O)CC1COOC1 + methane, C → acetic acid, CC(=O)O + CC1COOC1                                    exchange of groups with methane                        0.107
O=C(O)CC1COOC1 → CC1COOC1 + carbon dioxide, O=C=O                                                loss of carbon dioxide                                 -0.287
O=C(O)CC1COOC1 + chlorine, ClCl → O=C(O)C(Cl)C1COOC1 + hydrogen chloride, Cl                     chlorination of a saturated carbon                     -1.024
O=C(O)CC1COOC1 + methane, C → CCC1COOC1 + formic acid, O=CO                                      exchange of groups with methane                        0.428
O=C(O)CC1COOC1 + methanol, CO → COC(=O)CC1COOC1 + water, O                                       esterification with methanol                           -0.222
O=C(O)CC1COOC1 + chlorine, ClCl → O=C(O)CC1(Cl)COOC1 + hydrogen chloride, Cl                     chlorination of a saturated carbon                     -1.247
O=C(O)CC1COOC1 + methylamine, CN → CNC(=O)CC1COOC1 + water, O                                    condensation of the acid with methylamine              -0.287
NCC(=O)NCc1ccc(N)cc1 + water, O → glycine, NCC(=O)O + NCc1ccc(N)cc1                              hydrolysis of the C(=O)-N bond                         0.353
NCC(=O)NCc1ccc(N)cc1 + chlorine, ClCl → NCC(=O)NCc1ccc(N)c(Cl)c1 + hydrogen chloride, Cl         chlorination of the aromatic ring                      -1.335
NCC(=O)NCc1ccc(N)cc1 + methane, C → ethylamine, CCN + Nc1ccc(CNC=O)cc1                           exchange of groups with methane                        0.454
NCC(=O)NCc1ccc(N)cc1 + chlorine, ClCl → NCC(=O)NCc1ccc(N)cc1Cl + hydrogen chloride, Cl           chlorination of the aromatic ring                      -1.329
NCC(=O)NCc1ccc(N)cc1 + methane, C → CNC(=O)CN + Cc1ccc(N)cc1                                     exchange of groups with methane                        0.204
NCC(=O)NCc1ccc(N)cc1 + chlorine, ClCl → NCC(=O)NC(Cl)c1ccc(N)cc1 + hydrogen chloride, Cl         chlorination of a saturated carbon                     -1.320
NCC(=O)NCc1ccc(N)cc1 + chlorine, ClCl → Nc1ccc(CNC(=O)C(N)Cl)cc1 + hydrogen chloride, Cl         chlorination of a saturated carbon                     -1.361
NCC(=O)NCc1ccc(N)cc1 + nitric acid, O[N+](=O)[O-] → NCC(=O)NCc1ccc(N)cc1[N+](=O)[O-] + water, O  nitration of the aromatic ring with nitric acid        -1.298
NC(CC=O)CCO + hydrogen, [H][H] → NC(CCO)CCO                                                      hydrogenation of the C=O bond                          -0.780
NC(CC=O)CCO + water, O → NC(CCO)CC(O)O                                                           hydration of the carbonyl group                        -0.338
NC(CC=O)CCO + hydrogen peroxide, OO → NC(CCO)CC(=O)O + water, O                                  oxidation of the C(=O)-H group with hydrogen peroxide  -3.907
NC(CC=O)CCO + hydroxylamine, NO → NC(CC=NO)CCO + water, O                                        oxime formation                                        -0.641
NC(CC=O)CCO + chlorine, ClCl → NC(CC=O)C(Cl)CO + hydrogen chloride, Cl                           chlorination of a saturated carbon                     -1.381
NC(CC=O)CCO + methanol, CO → COC(O)CC(N)CCO                                                      addition of methanol to the carbonyl group             -0.617
NC(CC=O)CCO + methane, C → CC(N)CC=O + ethanol, CCO                                              exchange of groups with methane                        0.102
NC(CC=O)CCO → C=CC(N)CC=O + water, O                                                             loss of water                                          0.379
C=CC(O)CC(Br)C=C + 1,3-butadiene, C=CC=C → C=CC(O)CC(Br)C1CC=CCC1                                Diels-Alder reaction with 1,3-butadiene                -1.715
C=CC(O)CC(Br)C=C + hydrogen bromide, Br → C=CC(Br)CC(O)C(C)Br                                    addition of hydrogen bromide to the C=C bond           -0.885
C=CC(O)CC(Br)C=C → C=CC=CC(Br)C=C + water, O                                                     loss of water                                          0.315
C=CC(O)CC(Br)C=C + chlorine, ClCl → C=CC(O)C(Cl)C(Br)C=C + hydrogen chloride, Cl                 chlorination of a saturated carbon                     -1.190
C=CC(O)CC(Br)C=C + ammonia, N → C=CC(N)CC(O)C=C + hydrogen bromide, Br                           exchange of bromine for amino                          0.142
C=CC(O)CC(Br)C=C → C=CC(=O)CC(Br)C=C + hydrogen, [H][H]                                          loss of hydrogen from the alcohol                      0.638
C=CC(O)CC(Br)C=C + hydrogen chloride, Cl → C=CC(O)CC(Br)C(C)Cl                                   addition of hydrogen chloride to the C=C bond          -0.729
C=CC(O)CC(Br)C=C + methane, C → propene, C=CC + C=CC(Br)CCO                                      exchange of groups with methane                        0.259